## Bond dissociation enthalpies, computed (isolated molecules, 298.15 K, ±2 kJ/mol)

### CP[SiH3]

{"bond": "C-P", "radicals_formed": "[CH3] + [SiH3][PH]", "bond_dissociation_enthalpy_kj_per_mol": 297}
{"bond": "P-Si", "radicals_formed": "C[PH] + [SiH3]", "bond_dissociation_enthalpy_kj_per_mol": 294}
{"bond": "C-H", "radicals_formed": "[CH2]P[SiH3] + [H]", "bond_dissociation_enthalpy_kj_per_mol": 404}
{"bond": "P-H", "radicals_formed": "C[P][SiH3] + [H]", "bond_dissociation_enthalpy_kj_per_mol": 338}
{"bond": "Si-H", "radicals_formed": "CP[SiH2] + [H]", "bond_dissociation_enthalpy_kj_per_mol": 371}

### ONc1cc(CN2CCC3SCCCC32)no1

{"bond": "N-O", "radicals_formed": "[OH] + [NH]c1cc(CN2CCC3SCCCC32)no1", "bond_dissociation_enthalpy_kj_per_mol": 183}
{"bond": "C-N", "radicals_formed": "[NH]O + [c]1cc(CN2CCC3SCCCC32)no1", "bond_dissociation_enthalpy_kj_per_mol": 378}
{"bond": "C-C", "radicals_formed": "ONc1c[c]no1 + [CH2]N1CCC2SCCCC21", "bond_dissociation_enthalpy_kj_per_mol": 421}
{"bond": "C-N", "radicals_formed": "[CH2]c1cc(NO)on1 + C1CSC2CC[N]C2C1", "bond_dissociation_enthalpy_kj_per_mol": 285}
{"bond": "O-H", "radicals_formed": "[O]Nc1cc(CN2CCC3SCCCC32)no1 + [H]", "bond_dissociation_enthalpy_kj_per_mol": 314}
{"bond": "N-H", "radicals_formed": "O[N]c1cc(CN2CCC3SCCCC32)no1 + [H]", "bond_dissociation_enthalpy_kj_per_mol": 310}
{"bond": "C-H", "radicals_formed": "ONc1[c]c(CN2CCC3SCCCC32)no1 + [H]", "bond_dissociation_enthalpy_kj_per_mol": 514}
{"bond": "C-H", "radicals_formed": "ONc1cc([CH]N2CCC3SCCCC32)no1 + [H]", "bond_dissociation_enthalpy_kj_per_mol": 345}
{"bond": "C-H", "radicals_formed": "ONc1cc(CN2[CH]CC3SCCCC32)no1 + [H]", "bond_dissociation_enthalpy_kj_per_mol": 377}
{"bond": "C-H", "radicals_formed": "ONc1cc(CN2C[CH]C3SCCCC32)no1 + [H]", "bond_dissociation_enthalpy_kj_per_mol": 406}
{"bond": "C-H", "radicals_formed": "ONc1cc(CN2CC[C]3SCCCC32)no1 + [H]", "bond_dissociation_enthalpy_kj_per_mol": 373}
{"bond": "C-H", "radicals_formed": "ONc1cc(CN2CCC3S[CH]CCC32)no1 + [H]", "bond_dissociation_enthalpy_kj_per_mol": 389}
{"bond": "C-H", "radicals_formed": "ONc1cc(CN2CCC3SC[CH]CC32)no1 + [H]", "bond_dissociation_enthalpy_kj_per_mol": 406}
{"bond": "C-H", "radicals_formed": "ONc1cc(CN2CCC3SCC[CH]C32)no1 + [H]", "bond_dissociation_enthalpy_kj_per_mol": 412}
{"bond": "C-H", "radicals_formed": "ONc1cc(CN2CCC3SCCC[C]32)no1 + [H]", "bond_dissociation_enthalpy_kj_per_mol": 369}

### COCOC(=O)NCC#N

{"bond": "C-O", "radicals_formed": "[CH3] + N#CCNC(=O)OC[O]", "bond_dissociation_enthalpy_kj_per_mol": 347}
{"bond": "C-O", "radicals_formed": "C[O] + [CH2]OC(=O)NCC#N", "bond_dissociation_enthalpy_kj_per_mol": 376}
{"bond": "C-O", "radicals_formed": "[CH2]OC + N#CCNC([O])=O", "bond_dissociation_enthalpy_kj_per_mol": 386}
{"bond": "C-O", "radicals_formed": "COC[O] + N#CCN[C]=O", "bond_dissociation_enthalpy_kj_per_mol": 410}
{"bond": "C-N", "radicals_formed": "COCO[C]=O + N#CC[NH]", "bond_dissociation_enthalpy_kj_per_mol": 422}
{"bond": "C-N", "radicals_formed": "COCOC([NH])=O + [CH2]C#N", "bond_dissociation_enthalpy_kj_per_mol": 360}
{"bond": "C-C", "radicals_formed": "[CH2]NC(=O)OCOC + [C]#N", "bond_dissociation_enthalpy_kj_per_mol": 461}
{"bond": "C-H", "radicals_formed": "[CH2]OCOC(=O)NCC#N + [H]", "bond_dissociation_enthalpy_kj_per_mol": 415}
{"bond": "C-H", "radicals_formed": "CO[CH]OC(=O)NCC#N + [H]", "bond_dissociation_enthalpy_kj_per_mol": 415}
{"bond": "N-H", "radicals_formed": "COCOC(=O)[N]CC#N + [H]", "bond_dissociation_enthalpy_kj_per_mol": 461}
{"bond": "C-H", "radicals_formed": "COCOC(=O)N[CH]C#N + [H]", "bond_dissociation_enthalpy_kj_per_mol": 359}

### COC(=O)c1cc(Cl)ccn1

{"bond": "C-O", "radicals_formed": "[CH3] + [O]C(=O)c1cc(Cl)ccn1", "bond_dissociation_enthalpy_kj_per_mol": 369}
{"bond": "C-O", "radicals_formed": "C[O] + O=[C]c1cc(Cl)ccn1", "bond_dissociation_enthalpy_kj_per_mol": 422}
{"bond": "C-C", "radicals_formed": "CO[C]=O + Clc1c[c]ncc1", "bond_dissociation_enthalpy_kj_per_mol": 418}
{"bond": "C-Cl", "radicals_formed": "COC(=O)c1c[c]ccn1 + [Cl]", "bond_dissociation_enthalpy_kj_per_mol": 401}
{"bond": "C-H", "radicals_formed": "[CH2]OC(=O)c1cc(Cl)ccn1 + [H]", "bond_dissociation_enthalpy_kj_per_mol": 415}
{"bond": "C-H", "radicals_formed": "COC(=O)c1[c]c(Cl)ccn1 + [H]", "bond_dissociation_enthalpy_kj_per_mol": 488}
{"bond": "C-H", "radicals_formed": "COC(=O)c1cc(Cl)[c]cn1 + [H]", "bond_dissociation_enthalpy_kj_per_mol": 482}
{"bond": "C-H", "radicals_formed": "COC(=O)c1cc(Cl)c[c]n1 + [H]", "bond_dissociation_enthalpy_kj_per_mol": 451}

### CCc1cc(F)c(C#N)c(Cl)n1

{"bond": "C-C", "radicals_formed": "[CH3] + [CH2]c1cc(F)c(C#N)c(Cl)n1", "bond_dissociation_enthalpy_kj_per_mol": 330}
{"bond": "C-C", "radicals_formed": "[CH2]C + N#Cc1c(F)c[c]nc1Cl", "bond_dissociation_enthalpy_kj_per_mol": 427}
{"bond": "C-F", "radicals_formed": "CCc1c[c]c(C#N)c(Cl)n1 + [F]", "bond_dissociation_enthalpy_kj_per_mol": 526}
{"bond": "C-C", "radicals_formed": "CCc1cc(F)[c]c(Cl)n1 + [C]#N", "bond_dissociation_enthalpy_kj_per_mol": 558}
{"bond": "C-Cl", "radicals_formed": "CCc1cc(F)c(C#N)[c]n1 + [Cl]", "bond_dissociation_enthalpy_kj_per_mol": 384}
{"bond": "C-H", "radicals_formed": "[CH2]Cc1cc(F)c(C#N)c(Cl)n1 + [H]", "bond_dissociation_enthalpy_kj_per_mol": 428}
{"bond": "C-H", "radicals_formed": "C[CH]c1cc(F)c(C#N)c(Cl)n1 + [H]", "bond_dissociation_enthalpy_kj_per_mol": 362}
{"bond": "C-H", "radicals_formed": "CCc1[c]c(F)c(C#N)c(Cl)n1 + [H]", "bond_dissociation_enthalpy_kj_per_mol": 488}

### CC(=O)C1CCN(C)CC1

{"bond": "C-C", "radicals_formed": "[CH3] + CN1CCC([C]=O)CC1", "bond_dissociation_enthalpy_kj_per_mol": 351}
{"bond": "C-C", "radicals_formed": "C[C]=O + CN1CC[CH]CC1", "bond_dissociation_enthalpy_kj_per_mol": 345}
{"bond": "C-N", "radicals_formed": "CC(=O)C1CC[N]CC1 + [CH3]", "bond_dissociation_enthalpy_kj_per_mol": 339}
{"bond": "C-H", "radicals_formed": "[CH2]C(=O)C1CCN(C)CC1 + [H]", "bond_dissociation_enthalpy_kj_per_mol": 404}
{"bond": "C-H", "radicals_formed": "CC(=O)[C]1CCN(C)CC1 + [H]", "bond_dissociation_enthalpy_kj_per_mol": 372}
{"bond": "C-H", "radicals_formed": "CC(=O)C1[CH]CN(C)CC1 + [H]", "bond_dissociation_enthalpy_kj_per_mol": 420}
{"bond": "C-H", "radicals_formed": "CC(=O)C1C[CH]N(C)CC1 + [H]", "bond_dissociation_enthalpy_kj_per_mol": 384}
{"bond": "C-H", "radicals_formed": "[CH2]N1CCC(C(C)=O)CC1 + [H]", "bond_dissociation_enthalpy_kj_per_mol": 388}